Heats of reaction (computed, isolated molecules, 298.15 K, ±1.8 to 4 kJ/mol):

reaction	reaction enthalpy (kJ/mol)
C#CCCC(Br)c1ccc(C(F)(F)F)cc1 + Cl ⇌ C#CCCC(Cl)c1ccc(C(F)(F)F)cc1 + Br	9.1
C#CCCC(Br)c1ccc(C(F)(F)F)cc1 + ClCl ⇌ C#CC(Cl)CC(Br)c1ccc(C(F)(F)F)cc1 + Cl	-109.4
C#CCCC(Br)c1ccc(C(F)(F)F)cc1 ⇌ C#CCC=Cc1ccc(C(F)(F)F)cc1 + Br	63.7
C#CCCC(Br)c1ccc(C(F)(F)F)cc1 + C ⇌ C#CCCC + FC(F)(F)c1ccc(CBr)cc1	24.9
C#CCCC(Br)c1ccc(C(F)(F)F)cc1 + ClCl ⇌ C#CCCC(Br)c1ccc(C(F)(F)F)cc1Cl + Cl	-114.4
C#CCCC(Br)c1ccc(C(F)(F)F)cc1 + ClCl ⇌ C#CCC(Cl)C(Br)c1ccc(C(F)(F)F)cc1 + Cl	-117.0
C#CCCC(Br)c1ccc(C(F)(F)F)cc1 + ClCl ⇌ C#CCCC(Br)c1ccc(C(F)(F)F)c(Cl)c1 + Cl	-108.6
C#CCCC(Br)c1ccc(C(F)(F)F)cc1 + N ⇌ C#CCCC(N)c1ccc(C(F)(F)F)cc1 + Br	18.1
C=C(C)C(Br)CCC + Cl ⇌ C=C(C)C(Cl)CCC + Br	9.9
C=C(C)C(Br)CCC + O ⇌ CCCC(Br)C(C)CO	-25.4
C=C(C)C(Br)CCC + BrBr ⇌ CCCC(Br)C(C)(Br)CBr	-112.2
C=C(C)C(Br)CCC + Cl ⇌ CCCC(Br)C(C)(C)Cl	-68.0
C=C(C)C(Br)CCC + [H][H] ⇌ CCCC(Br)C(C)C	-118.5
C=C(C)C(Br)CCC + C ⇌ C=C(C)C + CCCCBr	19.7
C=C(C)C(Br)CCC + Br ⇌ CCCC(Br)C(C)(C)Br	-75.2
C=C(C)C(Br)CCC ⇌ C=C(C)C=CCC + Br	57.4
C=C(C)CC(Br)Oc1ccccc1 + O ⇌ CC(C)(O)CC(Br)Oc1ccccc1	-58.3
C=C(C)CC(Br)Oc1ccccc1 + O[N+](=O)[O-] ⇌ C=C(C)CC(Br)Oc1cccc([N+](=O)[O-])c1 + O	-124.9
C=C(C)CC(Br)Oc1ccccc1 + N ⇌ C=C(C)CC(N)Oc1ccccc1 + Br	-1.1
C=C(C)CC(Br)Oc1ccccc1 + Cl ⇌ C=C(C)CC(Cl)Oc1ccccc1 + Br	7.0
C=C(C)CC(Br)Oc1ccccc1 + C=CC=C ⇌ CC1(CC(Br)Oc2ccccc2)CC=CCC1	-160.0
C=C(C)CC(Br)Oc1ccccc1 + Br ⇌ CC(CBr)CC(Br)Oc1ccccc1	-64.9
C=C(C)CC(Br)Oc1ccccc1 + O ⇌ CC(CO)CC(Br)Oc1ccccc1	-30.9
C=C(C)CC(Br)Oc1ccccc1 + Br ⇌ CC(C)(Br)CC(Br)Oc1ccccc1	-79.0
C=C(C)CC(Br)c1cccs1 + ClCl ⇌ C=C(C)CC(Br)c1cc(Cl)cs1 + Cl	-115.1
C=C(C)CC(Br)c1cccs1 ⇌ C=C(C)C=Cc1cccs1 + Br	35.6
C=C(C)CC(Br)c1cccs1 + Cl ⇌ CC(CCl)CC(Br)c1cccs1	-55.3
C=C(C)CC(Br)c1cccs1 + Cl ⇌ C=C(C)CC(Cl)c1cccs1 + Br	10.0
C=C(C)CC(Br)c1cccs1 + O[N+](=O)[O-] ⇌ C=C(C)CC(Br)c1cc([N+](=O)[O-])cs1 + O	-120.8
C=C(C)CC(Br)c1cccs1 + C ⇌ C=C(C)CCBr + Cc1cccs1	17.9
C=C(C)CC(Br)c1cccs1 + Cl ⇌ CC(C)(Cl)CC(Br)c1cccs1	-70.2
C=C(C)CC(Br)c1cccs1 + C ⇌ C=CCC(Br)c1cccs1 + CC	25.1
C=CC(Br)CC#N + C ⇌ C=CC(C)Br + CC#N	-2.1
C=CC(Br)CC#N + O ⇌ C=CC(Br)CC(N)=O	-78.7
C=CC(Br)CC#N + Br ⇌ CC(Br)C(Br)CC#N	-79.3
C=CC(Br)CC#N ⇌ C=CC=CC#N + Br	43.5
C=CC(Br)CC#N + Cl ⇌ N#CCC(Br)CCCl	-66.2
C=CC(Br)CC#N + N ⇌ C=CC(N)CC#N + Br	8.5
C=CC(Br)CC#N + C ⇌ C#N + C=CC(Br)CC	30.4
C=CC(Br)CC#N + Cl ⇌ CC(Cl)C(Br)CC#N	-71.2
C=CC(C)Br + C ⇌ C=C + CC(C)Br	17.6
C=CC(C)Br + Br ⇌ CC(Br)CCBr	-75.7
C=CC(C)Br + Br ⇌ CC(Br)C(C)Br	-80.8
C=CC(C)Br + N ⇌ C=CC(C)N + Br	20.9
C=CC(C)Br + ClCl ⇌ C=CC(Br)CCl + Cl	-114.4
C=CC(C)Br + O ⇌ CC(Br)CCO	-41.1
C=CC(C)Br + BrBr ⇌ CC(Br)C(Br)CBr	-119.8
C=CC(C)Br + Cl ⇌ CC(Br)CCCl	-66.5
C=CCC(Br)C=C + O ⇌ C=CCC(Br)CCO	-37.1
C=CCC(Br)C=C + ClCl ⇌ C=CC(Cl)C(Br)C=C + Cl	-119.2
C=CCC(Br)C=C + BrBr ⇌ C=CC(Br)CC(Br)CBr	-123.6
C=CCC(Br)C=C + Cl ⇌ C=CCC(Br)C(C)Cl	-67.5
C=CCC(Br)C=C + ClCl ⇌ C=CCC(Cl)(Br)C=C + Cl	-110.0
C=CCC(Br)C=C + Cl ⇌ C=CCC(Cl)C=C + Br	9.6
C=CCC(Br)C=C + Br ⇌ C=CC(Br)CC(C)Br	-85.5
C=CCC(Br)C=C + C ⇌ C=CC + C=CC(C)Br	9.2
C=CCC(C)Br + [H][H] ⇌ CCCC(C)Br	-127.6
C=CCC(C)Br + BrBr ⇌ CC(Br)CC(Br)CBr	-126.9
C=CCC(C)Br + N ⇌ C=CCC(C)N + Br	20.2
C=CCC(C)Br + Br ⇌ CC(Br)CC(C)Br	-85.8
C=CCC(C)Br + Cl ⇌ CC(Cl)CC(C)Br	-78.0
C=CCC(C)Br + O ⇌ CC(O)CC(C)Br	-56.0
C=CCC(C)Br + C=CC=C ⇌ CC(Br)CC1CC=CCC1	-167.8
C=CCC(C)Br ⇌ C=CC=CC + Br	55.0
C=CCCC(Br)N(C)C + ClCl ⇌ C=CCC(Cl)C(Br)N(C)C + Cl	-116.5
C=CCCC(Br)N(C)C + C ⇌ C=CCC + CC(Br)N(C)C	14.7
C=CCCC(Br)N(C)C + O ⇌ CC(O)CCC(Br)N(C)C	-51.6
C=CCCC(Br)N(C)C + Cl ⇌ CC(Cl)CCC(Br)N(C)C	-74.5
C=CCCC(Br)N(C)C + Br ⇌ CN(C)C(Br)CCCCBr	-65.5
C=CCCC(Br)N(C)C + Br ⇌ CC(Br)CCC(Br)N(C)C	-82.4
C=CCCC(Br)N(C)C + ClCl ⇌ C=CCCC(Br)N(C)CCl + Cl	-115.1
C=CCCC(Br)N(C)C + [H][H] ⇌ CCCCC(Br)N(C)C	-123.6
C=CCCC(F)Br + N ⇌ C=CCCC(N)F + Br	-19.5
C=CCCC(F)Br + Cl ⇌ FC(Br)CCCCCl	-58.6
C=CCCC(F)Br + C ⇌ C=CCCC + FCBr	38.0
C=CCCC(F)Br + C ⇌ C=CCC + CC(F)Br	13.2
C=CCCC(F)Br + [H][H] ⇌ CCCCC(F)Br	-124.9
C=CCCC(F)Br + Cl ⇌ CC(Cl)CCC(F)Br	-73.1
C=CCCC(F)Br + O ⇌ CC(O)CCC(F)Br	-51.1
C=CCCC(F)Br ⇌ C=CCC=CF + Br	74.4
C=CCCCBr + ClCl ⇌ C=CC(Cl)CCBr + Cl	-126.9
C=CCCCBr + [H][H] ⇌ CCCCCBr	-123.8
C=CCCCBr + Br ⇌ BrCCCCCBr	-68.7
C=CCCCBr + C ⇌ C=CCCC + CBr	21.2
C=CCCCBr + N ⇌ C=CCCCN + Br	27.3
C=CCCCBr + Cl ⇌ ClCCCCCBr	-59.1
C=CCCCBr + BrBr ⇌ BrCCCC(Br)CBr	-124.0
C=CCCCBr ⇌ C=CCC=C + Br	74.5
CC#CC(C)Br + N ⇌ CC#CC(C)N + Br	14.8
CC#CC(C)Br + C ⇌ CC + CC#CCBr	22.2
CC#CC(C)Br + [H][H] ⇌ CC=CC(C)Br	-173.4
CC#CC(C)Br + Cl ⇌ CC#CC(C)Cl + Br	10.2
CC#CC(C)Br + ClCl ⇌ CC#CC(Br)CCl + Cl	-112.7
CC#CC(C)Br ⇌ C=CC#CC + Br	61.9
CC#CC(C)Br + ClCl ⇌ CC#CC(C)(Cl)Br + Cl	-104.6